Enthalpies of isomers, computed (isolated molecules, 298.15 K)

C18H20N2O2 (±0.9 kcal/mol):

{"isomer": "O=C(NCOc1ccccn1)[C@H]1CCCc2ccccc2C1", "delta_h_relative_to_the_lowest_isomer_listed_kcal_per_mol": 0.0}
{"isomer": "O=C(Nc1ccccn1)c1cccc(C[C@H]2CCCCO2)c1", "delta_h_relative_to_the_lowest_isomer_listed_kcal_per_mol": 2.6}
{"isomer": "O=C(O[C@H]1CC[C@@H]2CCC[C@H]2C1)c1cccc2nnccc12", "delta_h_relative_to_the_lowest_isomer_listed_kcal_per_mol": 20.6}
{"isomer": "N#C[C@]12[C@H](C(=O)[C@H]3CCc4ccncc4C3)CCC[C@H]1[C@H]2O", "delta_h_relative_to_the_lowest_isomer_listed_kcal_per_mol": 35.5}
{"isomer": "C#Cc1ccc(C(C)C)c([C@H](O)c2cnc(OCC)cn2)c1", "delta_h_relative_to_the_lowest_isomer_listed_kcal_per_mol": 61.2}

C7H9NO (±0.19 kcal/mol):

{"isomer": "C=CC/C(O)=C/CC#N", "delta_h_relative_to_the_lowest_isomer_listed_kcal_per_mol": 0.0}
{"isomer": "C=CC/C(O)=C\\CC#N", "delta_h_relative_to_the_lowest_isomer_listed_kcal_per_mol": 2.8}

C7H11NO2 (±0.2 kcal/mol):

{"isomer": "C=C(/C=C/C(C)C)[N+](=O)[O-]", "delta_h_relative_to_the_lowest_isomer_listed_kcal_per_mol": 0.0}
{"isomer": "C=C(/C=C\\C(C)C)[N+](=O)[O-]", "delta_h_relative_to_the_lowest_isomer_listed_kcal_per_mol": 1.4}